Computed geometry (isolated molecules, Å, at the energy minimum)

24
C11H11FO
H -2.774 -0.212 -1.060
C -0.071 -0.255 2.063
H -1.537 -0.717 -2.227
C 0.196 -1.456 -0.415
H 2.387 -2.492 2.808
C -0.185 1.677 -2.293
C 1.879 -1.548 2.997
C -1.730 -0.100 -1.347
H -0.637 3.737 -2.626
F 1.227 3.255 -3.251
O -2.358 2.200 -1.512
C 1.053 -1.802 0.627
C 0.936 -1.205 1.879
H 2.641 -0.776 3.108
H -1.699 0.833 1.190
C -1.508 1.355 -1.708
C -0.927 0.091 1.028
H 0.302 -1.938 -1.379
H 0.563 0.904 -2.395
H -0.185 0.216 3.031
C 0.062 2.917 -2.700
C -0.804 -0.508 -0.227
H 1.351 -1.627 3.946
H 1.820 -2.547 0.462
SMILES: Cc1ccc(CC(=O)/C=C/F)cc1

24
C11H11FO
H 0.369 -0.630 -4.423
C -0.010 -0.176 -2.358
H -0.757 2.889 3.097
H 1.953 1.003 0.155
H -0.985 -2.101 0.271
H -0.078 1.046 -4.125
H -1.936 0.812 3.410
F 0.894 2.073 2.300
C 0.946 0.590 -1.693
C -0.478 -0.596 2.645
C 0.523 -0.578 0.381
H 1.090 -1.844 2.023
H 1.583 -0.148 2.196
H 1.490 1.351 -2.237
C -0.953 0.771 2.964
C 1.210 0.393 -0.341
C -0.273 0.018 -3.824
C -0.437 -1.346 -0.279
C 0.792 -0.811 1.852
H -1.306 -0.221 -4.072
O -1.161 -1.540 2.995
H -1.447 -1.751 -2.121
C -0.332 1.938 2.812
C -0.698 -1.145 -1.628
SMILES: Cc1ccc(CC(=O)/C=C\F)cc1

34
C17H16O
C 1.981 1.262 1.017
H -4.320 -1.502 1.685
H 0.193 -0.844 0.779
C 1.563 2.505 0.535
H -4.399 -4.118 -1.703
C 3.103 0.881 -1.094
C -3.821 -1.957 0.840
H 2.047 -0.141 2.627
C -4.508 -2.848 0.024
H -0.822 -1.983 -0.740
H 3.444 1.765 -3.558
C 3.071 2.589 -2.952
C 0.051 0.583 2.447
C 2.754 0.458 0.185
C -1.806 -0.699 1.481
H -2.036 -3.556 -2.179
C -2.483 -1.638 0.589
H 1.576 3.890 -1.095
H 3.853 3.347 -2.900
C 1.553 0.802 2.386
C 1.912 2.924 -0.740
O -0.646 1.181 3.243
H 0.955 3.142 1.165
H -5.542 -3.085 0.235
H 2.219 3.032 -3.466
H 3.703 0.237 -1.724
C -2.536 -3.114 -1.329
H -2.422 -0.204 2.224
H 3.087 -0.510 0.539
C -1.850 -2.228 -0.513
H 1.808 1.532 3.152
C -3.867 -3.429 -1.063
C 2.687 2.119 -1.578
C -0.500 -0.393 1.478
SMILES: Cc1ccc(CC(=O)/C=C/c2ccccc2)cc1

34
C17H16O
H -0.467 -3.194 1.948
C -1.139 2.320 1.411
H -0.197 1.046 2.860
C 0.716 -1.995 -0.928
C -0.855 -0.601 -2.136
H 2.909 -1.372 2.351
C 2.107 0.376 1.531
C -0.123 1.495 1.881
C -1.043 2.912 0.157
H -2.596 -0.034 -1.019
C 0.086 2.689 -0.626
H 0.174 3.154 -1.598
H 1.983 1.698 -0.765
H 1.650 -2.541 -0.906
C -0.093 -1.972 0.204
C 1.106 1.873 -0.155
C -1.237 0.175 -3.363
C 0.337 -1.322 -2.084
H -0.833 1.188 -3.315
C -1.666 -0.588 -1.002
H -2.005 2.505 2.031
H -1.834 3.555 -0.203
H 0.978 -1.354 -2.956
C 0.340 -2.618 1.498
O 0.043 -1.238 3.428
H 3.104 0.713 1.267
C 0.732 -1.521 2.472
H -2.319 0.256 -3.455
C -1.291 -1.261 0.153
H 1.196 -3.270 1.318
C 2.005 -0.809 2.145
H -1.925 -1.222 1.030
C 1.007 1.252 1.094
H -0.850 -0.295 -4.266
SMILES: Cc1ccc(CC(=O)/C=C\c2ccccc2)cc1

12
C5H4BrNO
H -0.103 1.113 1.267
C 0.147 0.223 -1.615
C -0.657 -0.873 0.548
H -0.629 -1.702 -1.439
C -0.344 -0.804 -0.907
Br 1.874 -0.336 1.638
N 0.826 2.546 -0.704
C -0.022 0.066 1.542
H -0.445 -0.125 2.520
C 0.526 1.496 -1.089
H 0.258 0.122 -2.686
O -1.431 -1.727 0.924
SMILES: N#C/C=C\C(=O)CBr